## Enthalpies of isomers, computed (gas phase, 298.15 K, machine-learned potential, ±0.3 kcal/mol)

### C16H23FN4O2

isomer: ΔH relative to the lowest isomer listed (kcal/mol)
CCC(C)(C)c1nccn1[C@H](O)[C@H](OC)c1cc(C)c(F)nn1: 1.0
CCC(C)(C)c1nccn1[C@H](O)[C@@H](OC)c1cc(C)c(F)nn1: 0.0

### C9H17NO3

CN[C@H]1CCCOC[C@@H]1C(=O)OC: 0.4
CN[C@H]1CCCOC[C@H]1C(=O)OC: 0.0

### C10H16FNO4

CC(=O)[C@]1(O[C@H]2CCOO2)CC[C@H](F)CN1: 2.7
CC(=O)[C@]1(O[C@@H]2CCOO2)CC[C@@H](F)CN1: 2.2
CC(=O)[C@]1(O[C@H]2CCOO2)CC[C@@H](F)CN1: 0.4
CC(=O)[C@]1(O[C@@H]2CCOO2)CC[C@H](F)CN1: 0.0